Relaxed molecules: computed positions (Å); atoms in the order of the SMILES, hydrogens last

C=C(C)C[C@H](O)[C@H](O)N(C)C

atom x y z
C1 -0.993 2.220 1.864
C2 -0.103 2.160 0.867
C3 -0.284 2.937 -0.402
C4 1.134 1.312 0.990
C5 1.192 0.104 0.054
O6 1.542 0.533 -1.249
C7 -0.133 -0.648 -0.017
O8 -0.523 -1.119 1.268
N9 -0.044 -1.728 -0.965
C10 -1.362 -2.199 -1.372
C11 0.764 -2.853 -0.501
H12 -1.883 2.828 1.787
H13 -0.830 1.691 2.795
H14 0.554 3.622 -0.542
H15 -0.283 2.276 -1.268
H16 -1.208 3.513 -0.383
H17 1.220 0.948 2.015
H18 2.021 1.914 0.779
H19 1.959 -0.570 0.450
H20 1.273 -0.191 -1.829
H21 -0.889 0.042 -0.402
H22 -0.960 -0.390 1.717
H23 -1.908 -2.667 -0.546
H24 -1.946 -1.362 -1.751
H25 -1.249 -2.929 -2.171
H26 0.856 -3.568 -1.316
H27 0.317 -3.355 0.361
H28 1.764 -2.520 -0.232

Bonds of each atom but hydrogen, with their lengths:
C1: C2 1.338, H12 1.081, H13 1.083
C2: C1 1.338, C3 1.499, C4 1.505
C3: C2 1.499, H14 1.091, H15 1.089, H16 1.089
C4: C2 1.505, C5 1.529, H17 1.091, H18 1.093
C5: C4 1.529, O6 1.416, C7 1.525, H19 1.095
O6: C5 1.416, H20 0.966
C7: C5 1.525, O8 1.423, N9 1.440, H21 1.094
O8: C7 1.423, H22 0.961
N9: C7 1.440, C10 1.458, C11 1.461
C10: N9 1.458, H23 1.095, H24 1.089, H25 1.088
C11: N9 1.461, H26 1.088, H27 1.093, H28 1.088

Angles: C1–C2–C3 122°, C1–C2–C4 121°, C3–C2–C4 117°, C2–C4–C5 115°, C4–C5–O6 109°, C4–C5–C7 113°, O6–C5–C7 109°, C5–C7–O8 111°, C5–C7–N9 110°, O8–C7–N9 111°, C7–N9–C10 112°, C7–N9–C11 114°, C10–N9–C11 110°

C5 [C@H]: H19, O6, C7 anticlockwise seen from C4
C7 [C@H]: H21, O8, N9 anticlockwise seen from C5

C#CC(=C)/C=C/C(F)(F)F

atom x y z
C1 1.114 -1.785 2.072
C2 0.198 -1.250 1.497
C3 -0.859 -0.592 0.789
C4 -2.146 -0.784 1.127
C5 -0.505 0.297 -0.318
C6 0.746 0.537 -0.713
C7 1.066 1.449 -1.845
F8 1.735 0.805 -2.811
F9 -0.021 1.986 -2.406
F10 1.849 2.462 -1.445
H11 1.909 -2.265 2.587
H12 -2.933 -0.281 0.583
H13 -2.421 -1.437 1.941
H14 -1.331 0.775 -0.827
H15 1.599 0.080 -0.231

Bonds of each atom but hydrogen, with their lengths:
C1: C2 1.207, H11 1.062
C2: C1 1.207, C3 1.432
C3: C2 1.432, C4 1.344, C5 1.463
C4: C3 1.344, H12 1.081, H13 1.079
C5: C3 1.463, C6 1.334, H14 1.082
C6: C5 1.334, C7 1.488, H15 1.081
C7: C6 1.488, F8 1.340, F9 1.336, F10 1.341
F8: C7 1.340
F9: C7 1.336
F10: C7 1.341

Angles: C1–C2–C3 178°, C2–C3–C4 121°, C2–C3–C5 118°, C4–C3–C5 121°, C3–C5–C6 124°, C5–C6–C7 122°, C6–C7–F8 111°, C6–C7–F9 113°, C6–C7–F10 111°, F8–C7–F9 107°, F8–C7–F10 107°, F9–C7–F10 107°

C5=C6 E: C3 and C7 on opposite sides

C=C[C@H](CC#N)OC(=O)C[S@](C)=O

atom x y z
C1 3.684 0.883 -0.718
C2 2.507 0.402 -1.108
C3 1.411 0.081 -0.150
C4 1.109 -1.421 -0.073
C5 2.235 -2.145 0.513
N6 3.138 -2.690 0.986
O7 0.215 0.721 -0.647
C8 -0.741 0.948 0.258
O9 -0.622 0.774 1.446
C10 -2.013 1.385 -0.410
S11 -3.087 -0.092 -0.580
C12 -3.598 -0.199 1.135
O13 -2.179 -1.239 -0.823
H14 3.885 1.091 0.323
H15 4.478 1.065 -1.427
H16 2.308 0.182 -2.150
H17 1.633 0.466 0.844
H18 0.905 -1.804 -1.072
H19 0.218 -1.587 0.529
H20 -1.825 1.744 -1.418
H21 -2.537 2.128 0.185
H22 -4.214 0.664 1.377
H23 -4.186 -1.111 1.208
H24 -2.720 -0.249 1.773

Bonds of each atom but hydrogen, with their lengths:
C1: C2 1.330, H14 1.080, H15 1.080
C2: C1 1.330, C3 1.491, H16 1.083
C3: C2 1.491, C4 1.534, O7 1.445, H17 1.089
C4: C3 1.534, C5 1.461, H18 1.089, H19 1.088
C5: C4 1.461, N6 1.156
N6: C5 1.156
O7: C3 1.445, C8 1.336
C8: O7 1.336, O9 1.207, C10 1.502
O9: C8 1.207
C10: C8 1.502, S11 1.834, H20 1.086, H21 1.087
S11: C10 1.834, C12 1.793, O13 1.483
C12: S11 1.793, H22 1.088, H23 1.088, H24 1.086
O13: S11 1.483

Angles: C1–C2–C3 123°, C2–C3–C4 113°, C2–C3–O7 107°, C4–C3–O7 107°, C3–C4–C5 111°, C4–C5–N6 178°, C3–O7–C8 116°, O7–C8–O9 125°, O7–C8–C10 111°, O9–C8–C10 124°, C8–C10–S11 108°, C10–S11–C12 97°, C10–S11–O13 106°, C12–S11–O13 107°

C3 [C@H]: H17, C4, O7 anticlockwise seen from C2

O=[N+]([O-])c1ccc(/C=C\C=C\Cl)cc1

atom x y z
O1 3.618 -1.069 2.562
N2 3.552 -0.070 1.859
O3 4.368 0.839 1.860
C4 2.407 0.046 0.948
C5 2.338 1.138 0.097
C6 1.255 1.238 -0.762
C7 0.239 0.275 -0.761
C8 -0.886 0.425 -1.692
C9 -2.182 0.148 -1.453
C10 -2.757 -0.274 -0.190
C11 -4.046 -0.617 -0.101
Cl12 -4.781 -1.088 1.379
C13 0.357 -0.824 0.099
C14 1.439 -0.945 0.958
H15 3.119 1.882 0.118
H16 1.186 2.081 -1.435
H17 -0.633 0.825 -2.667
H18 -2.882 0.293 -2.267
H19 -2.144 -0.284 0.700
H20 -4.718 -0.626 -0.947
H21 -0.389 -1.605 0.074
H22 1.546 -1.791 1.620

Bonds of each atom but hydrogen, with their lengths:
O1: N2 1.223
N2: O1 1.223, O3 1.222, C4 1.468
O3: N2 1.222
C4: N2 1.468, C5 1.386, C14 1.385
C5: C4 1.386, C6 1.386, H15 1.079
C6: C5 1.386, C7 1.400, H16 1.081
C7: C6 1.400, C8 1.468, C13 1.400
C8: C7 1.468, C9 1.347, H17 1.084
C9: C8 1.347, C10 1.450, H18 1.083
C10: C9 1.450, C11 1.337, H19 1.081
C11: C10 1.337, Cl12 1.718, H20 1.080
Cl12: C11 1.718
C13: C7 1.400, C14 1.387, H21 1.080
C14: C4 1.385, C13 1.387, H22 1.080

Angles: O1–N2–O3 125°, O1–N2–C4 118°, O3–N2–C4 118°, N2–C4–C5 119°, N2–C4–C14 119°, C5–C4–C14 122°, C4–C5–C6 118°, C5–C6–C7 121°, C6–C7–C8 119°, C6–C7–C13 119°, C8–C7–C13 122°, C7–C8–C9 127°, C8–C9–C10 127°, C9–C10–C11 121°, C10–C11–Cl12 123°, C7–C13–C14 121°, C4–C14–C13 119°

C8=C9 Z: C7 and C10 on the same side
C10=C11 E: C9 and Cl12 on opposite sides